Calculated electron affinities of radicals (isolated molecules, 298.15 K, ±1.9 kJ/mol):

radical	anion	electron affinity (kJ/mol)
NCC=CC(=O)[CH]Cl	NCC=CC(=O)[CH-]Cl	215